Relaxed molecules, computed positions (Å). Atoms in the order of the SMILES, hydrogens last

# N[C@@H](C(=O)NCC(=O)O)C(F)F

Angles: N1–C2–C3 113°, N1–C2–C10 114°, C3–C2–C10 108°, C2–C3–O4 121°, C2–C3–N5 115°, O4–C3–N5 124°, C3–N5–C6 120°, N5–C6–C7 109°, C6–C7–O8 125°, C6–C7–O9 111°, O8–C7–O9 124°, C2–C10–F11 109°, C2–C10–F12 109°, F11–C10–F12 107°

20
N[C@@H](C(=O)NCC(=O)O)C(F)F
N 1.773 0.855 -0.861
C 0.423 1.197 -1.263
C -0.636 0.400 -0.506
O -1.817 0.705 -0.564
N -0.172 -0.651 0.188
C -1.075 -1.501 0.909
C -0.293 -2.575 1.610
O 0.901 -2.709 1.555
O -1.100 -3.381 2.316
C 0.096 2.673 -1.127
F 0.379 3.078 0.141
F 0.902 3.388 -1.956
H 2.434 1.146 -1.567
H 2.015 1.344 -0.007
H 0.293 0.942 -2.316
H 0.814 -0.867 0.164
H -1.804 -1.970 0.246
H -1.648 -0.937 1.646
H -0.537 -4.044 2.733
H -0.942 2.908 -1.342

# C/C(O)=C/C(=O)CC=O

Angles: C1–C2–O3 114°, C1–C2–C4 124°, O3–C2–C4 122°, C2–C4–C5 120°, C4–C5–O6 123°, C4–C5–C7 119°, O6–C5–C7 118°, C5–C7–C8 110°, C7–C8–O9 123°

17
C/C(O)=C/C(=O)CC=O
C 2.224 -1.954 -0.318
C 1.450 -0.689 -0.423
O 1.955 0.176 -1.285
C 0.321 -0.424 0.298
C -0.362 0.829 0.142
O 0.021 1.706 -0.647
C -1.617 1.086 0.944
C -2.796 1.265 0.012
O -3.863 0.733 0.187
H 1.769 -2.634 0.395
H 2.273 -2.431 -1.297
H 3.244 -1.730 -0.010
H 1.355 0.967 -1.266
H -0.052 -1.161 0.990
H -1.836 0.301 1.662
H -1.473 2.036 1.465
H -2.612 1.925 -0.850

# C[C@@H](CC=O)OC(=O)CCF

Angles: C1–C2–C3 113°, C1–C2–O6 106°, C3–C2–O6 109°, C2–C3–C4 114°, C3–C4–O5 125°, C2–O6–C7 116°, O6–C7–O8 124°, O6–C7–C9 112°, O8–C7–C9 124°, C7–C9–C10 111°, C9–C10–F11 109°

22
C[C@@H](CC=O)OC(=O)CCF
C 0.302 2.571 -0.268
C -0.348 1.236 -0.001
C -1.181 0.728 -1.163
C -2.465 1.482 -1.359
O -2.841 2.391 -0.658
O 0.737 0.304 0.232
C 0.418 -0.820 0.887
O -0.692 -1.090 1.272
C 1.622 -1.703 1.102
C 1.282 -3.146 0.826
F 1.013 -3.294 -0.529
H 0.907 2.874 0.583
H -0.466 3.321 -0.438
H 0.944 2.510 -1.146
H -0.964 1.272 0.896
H -1.451 -0.319 -1.008
H -0.610 0.767 -2.095
H -3.084 1.140 -2.207
H 2.450 -1.373 0.479
H 1.918 -1.603 2.147
H 2.117 -3.801 1.070
H 0.393 -3.447 1.376

# ClC[SiH2]C[C@@H]1CO1

Angles: Cl1–C2–Si3 109°, C2–Si3–C4 110°, Si3–C4–C5 112°, C4–C5–C6 123°, C4–C5–O7 116°, C6–C5–O7 59°, C5–C6–O7 59°, C5–O7–C6 61°

16
ClC[SiH2]C[C@@H]1CO1
Cl 2.112 1.604 -1.328
C 0.416 1.227 -1.780
Si -0.675 1.472 -0.273
C -0.158 0.286 1.082
C -0.504 -1.139 0.752
C 0.461 -2.230 0.863
O 0.126 -1.683 -0.418
H 0.400 0.193 -2.116
H 0.153 1.882 -2.606
H -0.550 2.868 0.187
H -2.080 1.207 -0.660
H 0.920 0.387 1.227
H -0.641 0.569 2.020
H -1.557 -1.396 0.822
H 1.463 -2.004 1.201
H 0.117 -3.244 1.027